Calculated weakest bonds (isolated molecules, 298.15 K, machine-learned potential, ±0.5 kcal/mol)

{"molecule": "COC(=O)C1CCCC1C(=O)OO", "weakest_bond": "O-O", "bond_dissociation_enthalpy_kcal_per_mol": 45.6}
{"molecule": "O=C(CC(=O)OCS)OO", "weakest_bond": "O-O", "bond_dissociation_enthalpy_kcal_per_mol": 46.3}
{"molecule": "COCCC(=O)OOC(C)=O", "weakest_bond": "O-O", "bond_dissociation_enthalpy_kcal_per_mol": 35.5}
{"molecule": "O=C(OO)C1CCCC([N+](=O)[O-])C1", "weakest_bond": "O-O", "bond_dissociation_enthalpy_kcal_per_mol": 46.3}